**Reaction thermochemistry (calculated, isolated molecules, 298.15 K, machine-learned potential, ±1 kcal/mol)**

reaction	type	reaction enthalpy (kcal/mol)	Gibbs energy of reaction (kcal/mol)
Cc1[nH]c2c(c1OCCP(C)C)C(Br)CCC2 + chlorine, ClCl ⇌ Cc1[nH]c2c(c1OCCP(C)CCl)C(Br)CCC2 + hydrogen chloride, Cl	chlorination of a saturated carbon	-28.7	-27.7